Calculated tautomers (gas phase, 298.15 K, from a machine-learned potential, ±0.6 kcal/mol):

tautomer A: tautomer B, ΔH (A to B) (kcal/mol), ΔG (A to B) (kcal/mol), B at equilibrium (%)
C=C(O)N=c1cc([N+](=O)[O-])cc[nH]1: CC(=O)Nc1cc([N+](=O)[O-])ccn1, -33.4, -34.3, >99
CC(=O)N=c1cc([N+](=O)[O-])cc[nH]1: CC(=O)Nc1cc([N+](=O)[O-])ccn1, -9.0, -9.5, >99
C=C(O)Nc1cc([N+](=O)[O-])ccn1: CC(=O)Nc1cc([N+](=O)[O-])ccn1, -21.6, -22.5, >99
CC(O)=Nc1cc([N+](=O)[O-])ccn1: CC(=O)Nc1cc([N+](=O)[O-])ccn1, -6.2, -7.1, >99